Conformers, calculated (gas phase, atoms numbered as in the SMILES, hydrogens last, ±0.004 eV)

CN1C[C@@H](S)[C@@H]2[C@H]1CC[C@@]2(F)N(C)C

conformer: shape | energy above the lowest (eV)
1: C3-C4-S5-H21 67°; C9-C10-N12-C13 177° | 0.000
2: C3-C4-S5-H21 63°; C9-C10-N12-C13 173° | 0.052
3: C3-C4-S5-H21 -90°; C9-C10-N12-C13 178° | 0.078
4: C3-C4-S5-H21 -70°; C9-C10-N12-C13 177° | 0.090
5: C3-C4-S5-H21 -97°; C9-C10-N12-C13 174° | 0.115

CN1C[C@@H](S)[C@@H]2[C@H]1CC[C@]2(F)N(C)C

1: C3-C4-S5-H21 167°; C9-C10-N12-C13 179° | 0.000
2: C3-C4-S5-H21 -36°; C9-C10-N12-C13 177° | 0.033
3: C3-C4-S5-H21 121°; C9-C10-N12-C13 55° | 0.136
4: C3-C4-S5-H21 77°; C9-C10-N12-C13 42° | 0.230

NS(=O)(=O)c1c(O)cccc1NCC1Cc2ccccc2C1

1: H23-N1-S2-O3 46°; N1-S2-C5-C6 -113°; C5-C6-O7-H25 -1°; C10-C11-N12-C13 -10°; C11-N12-C13-C14 172°; hydrogen bond O7-H···O4 1.71 Å; hydrogen bond N12-H···O3 2.01 Å | 0.000
2: H23-N1-S2-O3 49°; N1-S2-C5-C6 111°; C5-C6-O7-H25 -1°; C10-C11-N12-C13 12°; C11-N12-C13-C14 70°; hydrogen bond O7-H···O3 1.73 Å; hydrogen bond N12-H···O4 1.99 Å | 0.089
3: H23-N1-S2-O3 -174°; N1-S2-C5-C6 -114°; C5-C6-O7-H25 1°; C10-C11-N12-C13 -3°; C11-N12-C13-C14 82°; hydrogen bond O7-H···O3 1.74 Å; hydrogen bond N12-H···O4 2.03 Å | 0.111
4: H23-N1-S2-O3 -57°; N1-S2-C5-C6 113°; C5-C6-O7-H25 0°; C10-C11-N12-C13 9°; C11-N12-C13-C14 -180°; hydrogen bond O7-H···O4 1.74 Å; hydrogen bond N12-H···O3 2.01 Å | 0.117
5: H23-N1-S2-O3 31°; N1-S2-C5-C6 107°; C5-C6-O7-H25 5°; C10-C11-N12-C13 13°; C11-N12-C13-C14 71°; hydrogen bond O7-H···O3 1.71 Å; hydrogen bond N12-H···O4 1.96 Å | 0.190

CCCS(=O)(=O)NCNC(C)=O

1: C1-C2-C3-S4 -179°; C2-C3-S4-O5 -178°; C3-S4-N7-C8 -108°; S4-N7-C8-N9 -70°; N7-C8-N9-C10 -66° | 0.000
2: C1-C2-C3-S4 -179°; C2-C3-S4-O5 -49°; C3-S4-N7-C8 106°; S4-N7-C8-N9 71°; N7-C8-N9-C10 67° | 0.001
3: C1-C2-C3-S4 179°; C2-C3-S4-O5 -65°; C3-S4-N7-C8 107°; S4-N7-C8-N9 70°; N7-C8-N9-C10 67° | 0.010
4: C1-C2-C3-S4 -179°; C2-C3-S4-O5 -63°; C3-S4-N7-C8 -83°; S4-N7-C8-N9 70°; N7-C8-N9-C10 63° | 0.086
5: C1-C2-C3-S4 70°; C2-C3-S4-O5 -74°; C3-S4-N7-C8 -108°; S4-N7-C8-N9 68°; N7-C8-N9-C10 86° | 0.175

COC(=O)[C@@H]1C(=O)N[C@@H]1[S@@](C)=O

1: C1-O2-C3-O4 -8°; O2-C3-C5-C6 -7°; N8-C9-S10-C11 177° | 0.000
2: C1-O2-C3-O4 -2°; O2-C3-C5-C6 -72°; N8-C9-S10-C11 -49° | 0.016
3: C1-O2-C3-O4 -3°; O2-C3-C5-C6 -88°; N8-C9-S10-C11 -35° | 0.023
4: C1-O2-C3-O4 2°; O2-C3-C5-C6 -133°; N8-C9-S10-C11 77° | 0.061
5: C1-O2-C3-O4 -5°; O2-C3-C5-C6 49°; N8-C9-S10-C11 82° | 0.079

COC(=O)[C@@H]1C(=O)N[C@@H]1[S@](C)=O

1: C1-O2-C3-O4 -2°; O2-C3-C5-C6 -68°; N8-C9-S10-C11 168° | 0.000
2: C1-O2-C3-O4 0°; O2-C3-C5-C6 -11°; N8-C9-S10-C11 168° | 0.020
3: C1-O2-C3-O4 1°; O2-C3-C5-C6 174°; N8-C9-S10-C11 165° | 0.102